Bonds broken and formed, calculated (isolated molecules, 298.15 K, bond dissociation enthalpies in kJ/mol, machine-learned potential, ±2 kJ/mol):

O=CCOc1cccc(C2CC2)c1 + O -> O=C(O)COc1cccc(C2CC2)c1 + [H][H]: ΔH -16.4 kJ/mol
  broken: C-H in O=CCOc1cccc(C2CC2)c1 375.2, O-H in O 496.4
  formed: C-O in O=C(O)COc1cccc(C2CC2)c1 452.6, H-H in [H][H] 435.4